Relaxed molecules: computed positions (Å); atoms in the order of the SMILES, hydrogens last

atom x y z
C1 -2.092 -3.542 2.333
C2 -1.911 -2.742 1.273
C3 -1.002 -1.616 1.319
C4 -0.726 -0.751 0.318
C5 -1.406 -0.854 -1.002
O6 -2.584 -1.100 -1.162
C7 -0.518 -0.723 -2.253
C8 -1.156 -0.119 -3.467
O9 0.601 -1.181 -2.225
C10 0.266 0.328 0.456
C11 1.465 0.145 1.149
C12 2.381 1.176 1.281
C13 2.133 2.427 0.711
N14 3.031 3.478 0.889
C15 0.941 2.618 0.011
C16 0.027 1.581 -0.112
H17 -1.569 -3.364 3.263
H18 -2.770 -4.382 2.293
H19 -2.456 -2.925 0.358
H20 -0.473 -1.474 2.257
H21 -0.463 -0.157 -4.301
H22 -1.435 0.914 -3.254
H23 -2.075 -0.653 -3.699
H24 1.696 -0.826 1.565
H25 3.306 1.010 1.818
H26 3.979 3.191 1.065
H27 2.988 4.189 0.177
H28 0.725 3.584 -0.425
H29 -0.901 1.764 -0.640

Bonds of each atom but hydrogen, with their lengths:
C1: C2 1.340, H17 1.082, H18 1.080
C2: C1 1.340, C3 1.448, H19 1.081
C3: C2 1.448, C4 1.351, H20 1.086
C4: C3 1.351, C5 1.488, C10 1.472
C5: C4 1.488, O6 1.214, C7 1.540
O6: C5 1.214
C7: C5 1.540, C8 1.499, O9 1.209
C8: C7 1.499, H21 1.085, H22 1.091, H23 1.088
O9: C7 1.209
C10: C4 1.472, C11 1.397, C16 1.396
C11: C10 1.397, C12 1.385, H24 1.081
C12: C11 1.385, C13 1.397, H25 1.082
C13: C12 1.397, N14 1.394, C15 1.395
N14: C13 1.394, H26 1.006, H27 1.007
C15: C13 1.395, C16 1.388, H28 1.082
C16: C10 1.396, C15 1.388, H29 1.083

Double bonds: C1=C2, C3=C4, C5=O6, C7=O9
Aromatic bonds: C10:C11, C10:C16, C11:C12, C12:C13, C13:C15, C15:C16

SMILES: C=C/C=C(\C(=O)C(C)=O)c1ccc(N)cc1

---

atom x y z
C1 -1.181 0.911 3.060
C2 -1.123 1.400 1.635
O3 -0.509 2.406 1.319
N4 -1.771 0.623 0.726
C5 -1.800 0.923 -0.688
C6 -1.203 -0.204 -1.510
S7 -2.150 -0.978 -2.590
C8 0.213 -0.550 -1.276
C9 1.075 0.351 -0.637
C10 2.412 0.025 -0.445
C11 2.904 -1.203 -0.871
C12 2.051 -2.110 -1.496
C13 0.720 -1.785 -1.701
H14 -0.218 0.465 3.305
H15 -1.335 1.763 3.715
H16 -1.963 0.173 3.224
H17 -2.273 -0.183 1.051
H18 -2.820 1.087 -1.024
H19 -1.236 1.847 -0.822
H20 0.717 1.308 -0.287
H21 3.067 0.734 0.041
H22 3.943 -1.455 -0.716
H23 2.425 -3.070 -1.825
H24 0.053 -2.482 -2.188

Bonds of each atom but hydrogen, with their lengths:
C1: C2 1.508, H14 1.089, H15 1.086, H16 1.088
C2: C1 1.508, O3 1.220, N4 1.360
O3: C2 1.220
N4: C2 1.360, C5 1.446, H17 1.004
C5: N4 1.446, C6 1.517, H18 1.086, H19 1.091
C6: C5 1.517, S7 1.632, C8 1.476
S7: C6 1.632
C8: C6 1.476, C9 1.401, C13 1.401
C9: C8 1.401, C10 1.389, H20 1.080
C10: C9 1.389, C11 1.390, H21 1.081
C11: C10 1.390, C12 1.393, H22 1.080
C12: C11 1.393, C13 1.385, H23 1.082
C13: C8 1.401, C12 1.385, H24 1.081

Double bonds: C2=O3, C6=S7
Aromatic bonds: C8:C9, C8:C13, C9:C10, C10:C11, C11:C12, C12:C13

SMILES: CC(=O)NCC(=S)c1ccccc1

---

atom x y z
C1 -1.276 0.678 1.640
C2 -0.155 0.389 0.982
C3 0.037 0.630 -0.483
C4 0.300 -0.668 -1.259
C5 1.521 -1.334 -0.805
N6 2.492 -1.832 -0.424
H7 -2.125 1.123 1.136
H8 -1.373 0.482 2.698
H9 0.679 -0.056 1.513
H10 0.881 1.305 -0.643
H11 -0.850 1.107 -0.899
H12 -0.534 -1.358 -1.130
H13 0.402 -0.463 -2.324

Bonds of each atom but hydrogen, with their lengths:
C1: C2 1.332, H7 1.083, H8 1.080
C2: C1 1.332, C3 1.497, H9 1.084
C3: C2 1.497, C4 1.535, H10 1.093, H11 1.090
C4: C3 1.535, C5 1.463, H12 1.090, H13 1.089
C5: C4 1.463, N6 1.156
N6: C5 1.156

Double bond: C1=C2
Triple bond: C5#N6

SMILES: C=CCCC#N

---

atom x y z
N1 0.047 2.739 1.237
C2 0.361 2.865 -0.190
C3 -0.938 2.805 -0.990
C4 -1.310 1.327 -0.943
C5 0.037 0.595 -1.128
C6 0.088 -0.735 -0.428
C7 0.237 -1.918 -1.149
C8 0.274 -3.152 -0.509
C9 0.163 -3.180 0.869
N10 0.204 -4.475 1.558
O11 0.318 -5.480 0.872
O12 0.121 -4.472 2.778
C13 0.012 -2.023 1.623
C14 -0.026 -0.805 0.966
C15 1.114 1.611 -0.646
H16 -0.506 3.531 1.542
H17 0.900 2.754 1.781
H18 0.930 3.772 -0.416
H19 -0.740 3.117 -2.018
H20 -1.710 3.460 -0.584
H21 -1.729 1.086 0.033
H22 -2.036 1.039 -1.701
H23 0.189 0.415 -2.193
H24 0.324 -1.877 -2.227
H25 0.389 -4.074 -1.057
H26 -0.075 -2.094 2.696
H27 -0.146 0.112 1.530
H28 1.723 1.203 0.161
H29 1.787 1.855 -1.468

Bonds of each atom but hydrogen, with their lengths:
N1: C2 1.467, H16 1.013, H17 1.012
C2: N1 1.467, C3 1.527, C15 1.532, H18 1.094
C3: C2 1.527, C4 1.525, H19 1.092, H20 1.091
C4: C3 1.525, C5 1.544, H21 1.089, H22 1.088
C5: C4 1.544, C6 1.504, C15 1.557, H23 1.091
C6: C5 1.504, C7 1.393, C14 1.400
C7: C6 1.393, C8 1.391, H24 1.082
C8: C7 1.391, C9 1.383, H25 1.079
C9: C8 1.383, N10 1.467, C13 1.389
N10: C9 1.467, O11 1.222, O12 1.223
O11: N10 1.222
O12: N10 1.223
C13: C9 1.389, C14 1.384, H26 1.079
C14: C6 1.400, C13 1.384, H27 1.083
C15: C2 1.532, C5 1.557, H28 1.090, H29 1.090

Double bond: N10=O11
Aromatic bonds: C6:C7, C6:C14, C7:C8, C8:C9, C9:C13, C13:C14

SMILES: N[C@@H]1CC[C@H](c2ccc([N+](=O)[O-])cc2)C1

---

atom x y z
O1 -0.620 -1.902 3.453
C2 -0.129 -0.953 2.877
C3 -0.177 -0.764 1.411
C4 -0.727 -1.694 0.625
C5 -0.846 -1.611 -0.868
C6 -0.351 -0.319 -1.454
C7 0.982 -0.173 -1.833
C8 1.453 1.043 -2.318
C9 0.592 2.129 -2.429
C10 -0.742 1.991 -2.059
C11 -1.207 0.773 -1.574
C12 0.552 0.138 3.682
Cl13 2.231 0.366 3.127
H14 0.246 0.144 1.000
H15 -1.117 -2.587 1.100
H16 -0.301 -2.456 -1.299
H17 -1.894 -1.768 -1.136
H18 1.658 -1.014 -1.741
H19 2.490 1.142 -2.607
H20 0.955 3.074 -2.806
H21 -1.418 2.829 -2.146
H22 -2.244 0.671 -1.282
H23 0.572 -0.143 4.728
H24 0.038 1.089 3.548

Bonds of each atom but hydrogen, with their lengths:
O1: C2 1.214
C2: O1 1.214, C3 1.479, C12 1.517
C3: C2 1.479, C4 1.336, H14 1.083
C4: C3 1.336, C5 1.500, H15 1.084
C5: C4 1.500, C6 1.503, H16 1.094, H17 1.093
C6: C5 1.503, C7 1.394, C11 1.393
C7: C6 1.394, C8 1.391, H18 1.083
C8: C7 1.391, C9 1.390, H19 1.081
C9: C8 1.390, C10 1.391, H20 1.080
C10: C9 1.391, C11 1.391, H21 1.080
C11: C6 1.393, C10 1.391, H22 1.082
C12: C2 1.517, Cl13 1.783, H23 1.083, H24 1.089
Cl13: C12 1.783

Double bonds: O1=C2, C3=C4
Aromatic bonds: C6:C7, C6:C11, C7:C8, C8:C9, C9:C10, C10:C11

SMILES: O=C(/C=C/Cc1ccccc1)CCl

---

atom x y z
C1 -3.606 -0.294 1.042
C2 -2.330 -0.087 1.366
C3 -1.197 -0.818 0.725
S4 0.236 0.268 0.568
C5 1.126 -0.547 -0.713
C6 1.836 0.121 -1.626
C7 1.927 1.606 -1.719
C8 2.061 2.089 -3.138
O9 2.150 1.400 -4.117
O10 2.080 3.438 -3.191
S11 -0.855 -2.379 1.663
C12 -0.448 -1.639 3.245
O13 0.410 -2.940 1.136
H14 -3.883 -0.992 0.263
H15 -4.402 0.235 1.546
H16 -2.075 0.617 2.149
H17 -1.475 -1.182 -0.264
H18 1.119 -1.625 -0.663
H19 2.397 -0.452 -2.353
H20 2.792 1.992 -1.171
H21 1.056 2.088 -1.270
H22 2.173 3.669 -4.124
H23 -1.333 -1.175 3.676
H24 -0.116 -2.464 3.870
H25 0.359 -0.923 3.100

Bonds of each atom but hydrogen, with their lengths:
C1: C2 1.333, H14 1.082, H15 1.080
C2: C1 1.333, C3 1.493, H16 1.083
C3: C2 1.493, S4 1.805, S11 1.853, H17 1.090
S4: C3 1.805, C5 1.760
C5: S4 1.760, C6 1.336, H18 1.079
C6: C5 1.336, C7 1.491, H19 1.082
C7: C6 1.491, C8 1.505, H20 1.094, H21 1.092
C8: C7 1.505, O9 1.200, O10 1.350
O9: C8 1.200
O10: C8 1.350, H22 0.966
S11: C3 1.853, C12 1.793, O13 1.481
C12: S11 1.793, H23 1.088, H24 1.087, H25 1.089
O13: S11 1.481

Double bonds: C1=C2, C5=C6, C8=O9, S11=O13

SMILES: C=C[C@@H](S/C=C\CC(=O)O)[S@](C)=O

---

atom x y z
C1 -1.652 0.287 -2.646
S2 -0.811 -1.227 -2.153
O3 0.481 -1.235 -2.876
C4 -0.472 -0.705 -0.473
C5 -1.454 -0.802 0.506
C6 -1.154 -0.402 1.803
C7 0.116 0.075 2.109
C8 1.100 0.152 1.125
C9 2.461 0.676 1.455
Cl10 2.492 2.470 1.376
C11 0.802 -0.245 -0.176
H12 -1.931 0.165 -3.691
H13 -2.538 0.427 -2.030
H14 -0.956 1.114 -2.528
H15 -2.434 -1.191 0.262
H16 -1.907 -0.470 2.575
H17 0.347 0.385 3.119
H18 3.204 0.325 0.747
H19 2.762 0.412 2.464
H20 1.543 -0.212 -0.965

Bonds of each atom but hydrogen, with their lengths:
C1: S2 1.801, H12 1.088, H13 1.088, H14 1.087
S2: C1 1.801, O3 1.481, C4 1.792
O3: S2 1.481
C4: S2 1.792, C5 1.390, C11 1.387
C5: C4 1.390, C6 1.390, H15 1.082
C6: C5 1.390, C7 1.391, H16 1.081
C7: C6 1.391, C8 1.394, H17 1.081
C8: C7 1.394, C9 1.495, C11 1.392
C9: C8 1.495, Cl10 1.796, H18 1.085, H19 1.086
Cl10: C9 1.796
C11: C4 1.387, C8 1.392, H20 1.083

Double bond: S2=O3
Aromatic bonds: C4:C5, C4:C11, C5:C6, C6:C7, C7:C8, C8:C11

SMILES: C[S@@](=O)c1cccc(CCl)c1

---

atom x y z
O1 0.468 -0.801 -2.645
C2 0.341 -0.404 -1.517
N3 0.870 0.634 -0.805
C4 0.337 0.197 0.491
C5 -0.493 1.221 1.207
F6 0.326 2.258 1.627
C7 -0.434 -0.899 -0.279
O8 -0.145 -2.201 0.141
H9 1.600 1.289 -1.034
H10 1.095 -0.231 1.145
H11 -1.248 1.642 0.543
H12 -0.968 0.787 2.087
H13 -1.510 -0.710 -0.343
H14 -0.241 -2.783 -0.618

Bonds of each atom but hydrogen, with their lengths:
O1: C2 1.203
C2: O1 1.203, N3 1.365, C7 1.542
N3: C2 1.365, C4 1.468, H9 1.007
C4: N3 1.468, C5 1.500, C7 1.545, H10 1.089
C5: C4 1.500, F6 1.387, H11 1.090, H12 1.090
F6: C5 1.387
C7: C2 1.542, C4 1.545, O8 1.398, H13 1.094
O8: C7 1.398, H14 0.961

Double bond: O1=C2

SMILES: O=C1N[C@@H](CF)[C@@H]1O